Computed bond strengths (isolated molecules, 298.15 K, from a machine-learned potential, ±2 kJ/mol):

CC=NCC(C)(C)C:

| bond | radicals formed | bond dissociation enthalpy (kJ/mol) |
| --- | --- | --- |
| C-C | methyl radical ([CH3]) + [CH]=NCC(C)(C)C | 379.8 |
| C-N | CC=[N] + [CH2]C(C)(C)C | 319.6 |
| C-C | [CH2]N=CC + tert-butyl radical (C[C](C)C) | 319.4 |
| C-C | CC=NC[C](C)C + methyl radical ([CH3]) | 371.2 |
| C-H | [CH2]C=NCC(C)(C)C + hydrogen atom ([H]) | 380.1 |
| C-H | C[C]=NCC(C)(C)C + hydrogen atom ([H]) | 404.8 |
| C-H | CC=N[CH]C(C)(C)C + hydrogen atom ([H]) | 366.2 |
| C-H | [CH2]C(C)(C)CN=CC + hydrogen atom ([H]) | 428.7 |

NCCC(=O)CC1CC1:

| bond | radicals formed | bond dissociation enthalpy (kJ/mol) |
| --- | --- | --- |
| C-N | amino radical ([NH2]) + [CH2]CC(=O)CC1CC1 | 363.4 |
| C-C | [CH2]N + [CH2]C(=O)CC1CC1 | 327.4 |
| C-C | [CH2]CN + O=[C]CC1CC1 | 356.8 |
| C-C | NCC[C]=O + [CH2]C1CC1 | 339.5 |
| C-C | [CH2]C(=O)CCN + [CH]1CC1 | 387.2 |
| N-H | [NH]CCC(=O)CC1CC1 + hydrogen atom ([H]) | 424.0 |
| C-H | N[CH]CC(=O)CC1CC1 + hydrogen atom ([H]) | 382.9 |
| C-H | NC[CH]C(=O)CC1CC1 + hydrogen atom ([H]) | 391.5 |
| C-H | NCCC(=O)[CH]C1CC1 + hydrogen atom ([H]) | 367.8 |
| C-H | NCCC(=O)C[C]1CC1 + hydrogen atom ([H]) | 446.4 |
| C-H | NCCC(=O)CC1[CH]C1 + hydrogen atom ([H]) | 454.8 |

CSC1CCCCO1:

| bond | radicals formed | bond dissociation enthalpy (kJ/mol) |
| --- | --- | --- |
| C-S | methyl radical ([CH3]) + [S]C1CCCCO1 | 312.4 |
| C-S | C[S] + [CH]1CCCCO1 | 299.5 |
| C-H | [CH2]SC1CCCCO1 + hydrogen atom ([H]) | 394.3 |
| C-H | CS[C]1CCCCO1 + hydrogen atom ([H]) | 385.9 |
| C-H | CSC1[CH]CCCO1 + hydrogen atom ([H]) | 413.5 |
| C-H | CSC1C[CH]CCO1 + hydrogen atom ([H]) | 414.8 |
| C-H | CSC1CC[CH]CO1 + hydrogen atom ([H]) | 418.8 |
| C-H | CSC1CCC[CH]O1 + hydrogen atom ([H]) | 405.0 |

CC1CC(C(F)(F)F)OC1=O:

| bond | radicals formed | bond dissociation enthalpy (kJ/mol) |
| --- | --- | --- |
| C-C | methyl radical ([CH3]) + O=C1[CH]CC(C(F)(F)F)O1 | 358.1 |
| C-C | CC1C[CH]OC1=O + F[C](F)F | 400.3 |
| C-F | CC1CC([C](F)F)OC1=O + fluorine atom ([F]) | 531.9 |
| C-H | [CH2]C1CC(C(F)(F)F)OC1=O + hydrogen atom ([H]) | 429.3 |
| C-H | C[C]1CC(C(F)(F)F)OC1=O + hydrogen atom ([H]) | 379.5 |
| C-H | CC1[CH]C(C(F)(F)F)OC1=O + hydrogen atom ([H]) | 418.6 |
| C-H | CC1C[C](C(F)(F)F)OC1=O + hydrogen atom ([H]) | 411.0 |